## Acidities (computed, isolated molecules, 298.15 K, from a machine-learned potential, ±2 kJ/mol)

### CC(=O)CC(O)CO

| ion formed | atom | deprotonation enthalpy (kJ/mol) |
| --- | --- | --- |
| CC(=O)[CH-]C(O)CO | C | 1467.1 |
| [CH2-]C(=O)CC(O)CO | C | 1474.1 |
| CC(=O)CC([O-])CO | O | 1487.0 |
| CC(=O)CC(O)C[O-] | O | 1500.6 |

### CC(=O)CCC([SiH3])CO

| ion formed | atom | deprotonation enthalpy (kJ/mol) |
| --- | --- | --- |
| CC(=O)[CH-]CC([SiH3])CO | C | 1460.8 |
| [CH2-]C(=O)CCC([SiH3])CO | C | 1478.3 |

### CC(=O)NC(CO)CCCO

| ion formed | atom | deprotonation enthalpy (kJ/mol) |
| --- | --- | --- |
| CC(=O)[N-]C(CO)CCCO | N | 1452.5 |
| CC(=O)NC(C[O-])CCCO | O | 1475.5 |
| [CH2-]C(=O)NC(CO)CCCO | C | 1518.1 |

### CC(=O)NCC(C)CO

| ion formed | atom | deprotonation enthalpy (kJ/mol) |
| --- | --- | --- |
| CC(=O)[N-]CC(C)CO | N | 1468.7 |
| [CH2-]C(=O)NCC(C)CO | C | 1536.8 |

### CC(=O)NCC(CO)[N+](=O)[O-]

| ion formed | atom | deprotonation enthalpy (kJ/mol) |
| --- | --- | --- |
| CC(=O)NC[C-](CO)[N+](=O)[O-] | C | 1423.5 |
| CC(=O)[N-]CC(CO)[N+](=O)[O-] | N | 1429.5 |
| CC(=O)NCC(C[O-])[N+](=O)[O-] | O | 1453.2 |
| [CH2-]C(=O)NCC(CO)[N+](=O)[O-] | C | 1503.3 |

### CC(=O)NCC(N)CO

| ion formed | atom | deprotonation enthalpy (kJ/mol) |
| --- | --- | --- |
| CC(=O)[N-]CC(N)CO | N | 1454.7 |
| [CH2-]C(=O)NCC(N)CO | C | 1525.6 |
| CC(=O)NCC(N)C[O-] | O | 1526.4 |
| CC(=O)NCC([NH-])CO | N | 1550.9 |